Computed reaction thermochemistry (isolated molecules, 298.15 K, ±0.04 eV)

reaction: reaction enthalpy (eV), ΔG (eV)
COC(O)C(Cc1cccs1)c1ccc(C#N)cc1 = N#Cc1ccc(C(C=O)Cc2cccs2)cc1 + methanol (CO): 0.565, -0.019
N#Cc1ccc(C(C=NO)Cc2cccs2)cc1 + water (O) = N#Cc1ccc(C(C=O)Cc2cccs2)cc1 + hydroxylamine (NO): 0.578, 0.506